Reaction thermochemistry, computed (isolated molecules, 298.15 K, machine-learned potential, ±0.7 kcal/mol):

reaction: reaction enthalpy (kcal/mol) | Gibbs energy of reaction (kcal/mol)
- C=C(C)C(CC(C)C)OC(C)=O + hydrogen chloride, Cl → CC(=O)OC(CC(C)C)C(C)CCl: -12.6 | -1.4
- C=C(C)C(CC(C)C)OC(C)=O + hydrogen bromide, Br → CC(=O)OC(CC(C)C)C(C)(C)Br: -17.8 | -5.6
- C=C(C)C(CC(C)C)OC(C)=O + methane, C → C=CC(CC(C)C)OC(C)=O + ethane, CC: 6.0 | 5.0
- C=C(C)C(CC(C)C)OC(C)=O + hydrogen chloride, Cl → CC(=O)OC(CC(C)C)C(C)(C)Cl: -17.2 | -5.6
- C=C(C)C(C[N+](=O)[O-])OC(C)=O + hydrogen chloride, Cl → CC(=O)OC(C[N+](=O)[O-])C(C)CCl: -14.9 | -3.1
- C=C(C)C(C[N+](=O)[O-])OC(C)=O + hydrogen bromide, Br → CC(=O)OC(C[N+](=O)[O-])C(C)CBr: -15.7 | -4.1
- C=C(C)C(C[N+](=O)[O-])OC(C)=O + chlorine, ClCl → C=C(CCl)C(C[N+](=O)[O-])OC(C)=O + hydrogen chloride, Cl: -28.2 | -27.2
- C=C(C)C(C[N+](=O)[O-])OC(C)=O + bromine, BrBr → CC(=O)OC(C[N+](=O)[O-])C(C)(Br)CBr: -27.0 | -14.2
- C=C(C)CC(C)OC(C)=O + water, O → CC(=O)OC(C)CC(C)CO: -5.7 | 5.3
- C=C(C)CC(C)OC(C)=O + methane, C → isobutene, C=C(C)C + CC(=O)OC(C)C: 2.6 | 0.5
- C=C(C)CC(C)OC(C)=O + water, O → CC(=O)OC(C)CC(C)(C)O: -11.3 | 0.8
- C=C(C)CC(C)OC(C)=O + hydrogen chloride, Cl → CC(=O)OC(C)CC(C)CCl: -12.9 | -2.0
- C=C(C)CC(NC(C)=O)OC(C)=O + methane, C → propene, C=CC + CCC(NC(C)=O)OC(C)=O: 4.9 | 2.5
- C=C(C)CC(NC(C)=O)OC(C)=O + water, O → C=C(C)CC(O)NC(C)=O + acetic acid, CC(=O)O: -1.5 | -2.6
- C=C(C)CC(NC(C)=O)OC(C)=O + chlorine, ClCl → C=C(C)CC(Cl)(NC(C)=O)OC(C)=O + hydrogen chloride, Cl: -26.6 | -25.1
- C=C(C)CC(NC(C)=O)OC(C)=O + methane, C → isobutene, C=C(C)C + CC(=O)NC(C)OC(C)=O: 1.4 | -0.6